Calculated conformers (isolated molecules, atoms numbered as in the SMILES, hydrogens last, machine-learned potential, ±0.1 kcal/mol)

NCCOC(=O)c1cccc(-c2ccccc2)c1

| conformer | shape | energy above the lowest (kcal/mol) |
| --- | --- | --- |
| 1 | H19-N1-C2-C3 -179°; N1-C2-C3-O4 -65°; C2-C3-O4-C5 177°; C3-O4-C5-O6 1°; O4-C5-C7-C8 178° | 0.00 |
| 2 | H19-N1-C2-C3 61°; N1-C2-C3-O4 62°; C2-C3-O4-C5 -177°; C3-O4-C5-O6 0°; O4-C5-C7-C8 3° | 0.06 |
| 3 | H19-N1-C2-C3 56°; N1-C2-C3-O4 -63°; C2-C3-O4-C5 173°; C3-O4-C5-O6 -1°; O4-C5-C7-C8 -5° | 0.10 |
| 4 | H19-N1-C2-C3 179°; N1-C2-C3-O4 -62°; C2-C3-O4-C5 -84°; C3-O4-C5-O6 -1°; O4-C5-C7-C8 2° | 0.14 |
| 5 | H19-N1-C2-C3 -63°; N1-C2-C3-O4 62°; C2-C3-O4-C5 85°; C3-O4-C5-O6 0°; O4-C5-C7-C8 178° | 0.16 |

N[C@@H]1O[C@H]1S

| conformer | shape | energy above the lowest (kcal/mol) |
| --- | --- | --- |
| 1 | H6-N1-C2-O3 -84°; O3-C4-S5-H10 -86° | 0.00 |
| 2 | H6-N1-C2-O3 -83°; O3-C4-S5-H10 52° | 0.43 |
| 3 | H6-N1-C2-O3 58°; O3-C4-S5-H10 53° | 2.80 |

Cc1cc(Br)[nH]c1/C=N\c1ccncc1

| conformer | shape | energy above the lowest (kcal/mol) |
| --- | --- | --- |
| 1 | N6-C7-C8-N9 -1°; C8-N9-C10-C11 -91° | 0.00 |
| 2 | N6-C7-C8-N9 0°; C8-N9-C10-C11 -90° | 0.01 |
| 3 | N6-C7-C8-N9 0°; C8-N9-C10-C11 92° | 0.02 |
| 4 | N6-C7-C8-N9 151°; C8-N9-C10-C11 129° | 4.46 |